## Conformers, computed (isolated molecules, atoms numbered as in the SMILES, hydrogens last, from a machine-learned potential, ±0.4 kJ/mol)

### CC[C@H]1N[C@](F)(Br)N(C(F)(F)F)C[C@@]1(C)C(=O)OCOCCO

conformer	shape	energy above the lowest (kJ/mol)
1	C1-C2-C3-N4 65°; C5-N8-C9-F10 84°; C13-C14-C16-O17 30°; C14-C16-O18-C19 -174°; C16-O18-C19-O20 76°; hydrogen bond O23-H···O17 1.93 Å	0.00
2	C1-C2-C3-N4 168°; C5-N8-C9-F10 -38°; C13-C14-C16-O17 -139°; C14-C16-O18-C19 -179°; C16-O18-C19-O20 98°	0.05
3	C1-C2-C3-N4 -48°; C5-N8-C9-F10 155°; C13-C14-C16-O17 -141°; C14-C16-O18-C19 176°; C16-O18-C19-O20 179°; C2 on C3 equatorial; F6 on C5 equatorial; Br7 on C5 axial; C9 on N8 equatorial; C15 on C14 equatorial; C16 on C14 axial	2.54
4	C1-C2-C3-N4 68°; C5-N8-C9-F10 84°; C13-C14-C16-O17 48°; C14-C16-O18-C19 -178°; C16-O18-C19-O20 -99°	9.56
5	C1-C2-C3-N4 68°; C5-N8-C9-F10 83°; C13-C14-C16-O17 46°; C14-C16-O18-C19 -177°; C16-O18-C19-O20 -178°	10.60

### CC[C@H]1N[C@@](F)(Br)N(C(F)(F)F)C[C@]1(C)C(=O)OCOCCO

conformer	shape	energy above the lowest (kJ/mol)
1	C1-C2-C3-N4 176°; C5-N8-C9-F10 93°; C13-C14-C16-O17 123°; C14-C16-O18-C19 -180°; C16-O18-C19-O20 -98°	0.00
2	C1-C2-C3-N4 70°; C5-N8-C9-F10 89°; C13-C14-C16-O17 -134°; C14-C16-O18-C19 174°; C16-O18-C19-O20 -82°	10.02
3	C1-C2-C3-N4 171°; C5-N8-C9-F10 148°; C13-C14-C16-O17 -121°; C14-C16-O18-C19 180°; C16-O18-C19-O20 -100°	12.58
4	C1-C2-C3-N4 68°; C5-N8-C9-F10 164°; C13-C14-C16-O17 -44°; C14-C16-O18-C19 172°; C16-O18-C19-O20 -76°; C2 on C3 equatorial; F6 on C5 axial; Br7 on C5 equatorial; C9 on N8 equatorial; C15 on C14 axial; C16 on C14 equatorial	24.69
5	C1-C2-C3-N4 71°; C5-N8-C9-F10 -75°; C13-C14-C16-O17 -100°; C14-C16-O18-C19 178°; C16-O18-C19-O20 -145°; C2 on C3 equatorial; F6 on C5 axial; Br7 on C5 equatorial; C9 on N8 equatorial; C15 on C14 axial; C16 on C14 equatorial	26.64

### CC[C@H]1N[C@@](F)(Br)N(C(F)(F)F)C[C@@]1(C)C(=O)OCOCCO

conformer	shape	energy above the lowest (kJ/mol)
1	C1-C2-C3-N4 69°; C5-N8-C9-F10 165°; C13-C14-C16-O17 -67°; C14-C16-O18-C19 178°; C16-O18-C19-O20 -70°; C2 on C3 equatorial; F6 on C5 axial; Br7 on C5 equatorial; C9 on N8 equatorial; C15 on C14 equatorial; C16 on C14 axial	0.00
2	C1-C2-C3-N4 64°; C5-N8-C9-F10 56°; C13-C14-C16-O17 -77°; C14-C16-O18-C19 -174°; C16-O18-C19-O20 77°; C2 on C3 equatorial; F6 on C5 axial; Br7 on C5 equatorial; C9 on N8 equatorial; C15 on C14 equatorial; C16 on C14 axial	2.15
3	C1-C2-C3-N4 65°; C5-N8-C9-F10 -75°; C13-C14-C16-O17 -94°; C14-C16-O18-C19 -174°; C16-O18-C19-O20 -101°; C2 on C3 equatorial; F6 on C5 axial; Br7 on C5 equatorial; C9 on N8 equatorial; C15 on C14 equatorial; C16 on C14 axial; hydrogen bond O23-H···O17 2.06 Å	8.51
4	C1-C2-C3-N4 75°; C5-N8-C9-F10 -82°; C13-C14-C16-O17 -16°; C14-C16-O18-C19 -179°; C16-O18-C19-O20 -99°; C2 on C3 equatorial; F6 on C5 axial; Br7 on C5 equatorial; C9 on N8 equatorial; C15 on C14 equatorial; C16 on C14 axial; hydrogen bond O23-H···O20 2.30 Å	10.21
5	C1-C2-C3-N4 57°; C5-N8-C9-F10 -32°; C13-C14-C16-O17 -180°; C14-C16-O18-C19 -178°; C16-O18-C19-O20 -90°; C2 on C3 axial; F6 on C5 equatorial; Br7 on C5 axial; C9 on N8 equatorial; C15 on C14 axial; C16 on C14 equatorial	10.69

### CO[C@](N)(C#N)COC(F)(F)F

conformer	shape	energy above the lowest (kJ/mol)
1	C1-O2-C3-N4 63°; O2-C3-N4-H16 70°; O2-C3-C7-O8 -176°; C3-C7-O8-C9 -179°; C7-O8-C9-F10 -179°	0.00
2	C1-O2-C3-N4 57°; O2-C3-N4-H16 154°; O2-C3-C7-O8 -180°; C3-C7-O8-C9 -179°; C7-O8-C9-F10 -179°	1.26
3	C1-O2-C3-N4 58°; O2-C3-N4-H16 77°; O2-C3-C7-O8 -72°; C3-C7-O8-C9 177°; C7-O8-C9-F10 59°	2.55
4	C1-O2-C3-N4 62°; O2-C3-N4-H16 -74°; O2-C3-C7-O8 173°; C3-C7-O8-C9 -178°; C7-O8-C9-F10 -60°	4.54

19
CO[C@](N)(C#N)COC(F)(F)F conformer 1, 0.00 kJ/mol
C -2.85 0.60 -0.13
O -1.72 -0.06 0.41
C -0.50 0.29 -0.17
N -0.20 1.68 0.04
C -0.51 0.05 -1.64
N -0.55 -0.16 -2.78
C 0.49 -0.68 0.48
O 1.79 -0.33 0.00
C 2.79 -1.10 0.45
F 3.92 -0.65 -0.05
F 2.64 -2.38 0.11
F 2.88 -1.07 1.79
H -3.69 0.29 0.48
H -2.73 1.68 -0.08
H -3.02 0.30 -1.17
H 0.01 1.84 1.02
H 0.60 1.97 -0.51
H 0.24 -1.71 0.21
H 0.43 -0.55 1.56

19
CO[C@](N)(C#N)COC(F)(F)F conformer 2, 1.26 kJ/mol
C -1.90 -0.17 2.18
O -1.12 -0.75 1.15
C -0.38 0.16 0.38
N 0.50 0.97 1.18
C -1.34 1.00 -0.41
N -2.08 1.67 -0.98
C 0.43 -0.72 -0.54
O 1.22 0.14 -1.36
C 2.00 -0.48 -2.26
F 2.68 0.43 -2.92
F 1.29 -1.20 -3.13
F 2.87 -1.32 -1.68
H -2.45 -0.98 2.64
H -1.27 0.31 2.92
H -2.61 0.55 1.76
H 1.28 1.29 0.61
H 0.04 1.79 1.54
H -0.23 -1.33 -1.16
H 1.07 -1.35 0.08

19
CO[C@](N)(C#N)COC(F)(F)F conformer 3, 2.55 kJ/mol
C -1.82 1.94 0.43
O -0.91 0.88 0.70
C -0.60 0.08 -0.40
N -0.03 0.87 -1.47
C -1.82 -0.60 -0.93
N -2.76 -1.14 -1.33
C 0.32 -1.01 0.14
O 1.56 -0.38 0.43
C 2.50 -1.17 0.98
F 2.80 -2.22 0.20
F 2.11 -1.67 2.15
F 3.59 -0.46 1.16
H -1.97 2.45 1.38
H -2.78 1.55 0.07
H -1.41 2.63 -0.31
H 0.94 1.08 -1.26
H -0.07 0.38 -2.36
H 0.46 -1.79 -0.61
H -0.11 -1.44 1.05

19
CO[C@](N)(C#N)COC(F)(F)F conformer 4, 4.54 kJ/mol
C -2.81 0.41 -0.00
O -1.57 0.06 -0.60
C -0.46 0.09 0.27
N -0.49 -0.79 1.38
C -0.28 1.48 0.79
N -0.21 2.56 1.17
C 0.69 -0.27 -0.67
O 1.91 -0.12 0.04
C 3.01 -0.38 -0.67
F 3.03 -1.63 -1.14
F 3.13 0.43 -1.74
F 4.06 -0.20 0.10
H -2.78 1.43 0.40
H -3.09 -0.28 0.79
H -3.55 0.37 -0.79
H -1.12 -0.50 2.11
H -0.71 -1.74 1.09
H 0.55 -1.31 -0.99
H 0.67 0.39 -1.54

### C#C[C@H]1C[C@H]2C[C@H](N(C)C)O[C@H]2[C@H](CCS(=O)(=O)c2nnon2)O1

conformer	shape	energy above the lowest (kJ/mol)
1	C6-C7-N8-C9 -65°; C12-C13-C14-C15 62°; C13-C14-C15-S16 -170°; C14-C15-S16-O17 -176°; C15-S16-C19-N20 -167°	0.00
2	C6-C7-N8-C9 173°; C12-C13-C14-C15 -72°; C13-C14-C15-S16 165°; C14-C15-S16-O17 47°; C15-S16-C19-N20 -49°	0.86
3	C6-C7-N8-C9 73°; C12-C13-C14-C15 180°; C13-C14-C15-S16 179°; C14-C15-S16-O17 -176°; C15-S16-C19-N20 -170°	2.45
4	C6-C7-N8-C9 -167°; C12-C13-C14-C15 -70°; C13-C14-C15-S16 176°; C14-C15-S16-O17 -177°; C15-S16-C19-N20 -51°	3.69
5	C6-C7-N8-C9 -67°; C12-C13-C14-C15 -176°; C13-C14-C15-S16 173°; C14-C15-S16-O17 -48°; C15-S16-C19-N20 -114°; C2 on C3 equatorial; C6 on C5 equatorial; O11 on C12 axial; C14 on C13 axial	4.87

### C#C[C@H]1C[C@H]2C[C@@H](N(C)C)O[C@H]2[C@H](CCS(=O)(=O)c2nnon2)O1

conformer	shape	energy above the lowest (kJ/mol)
1	C6-C7-N8-C9 64°; C12-C13-C14-C15 -174°; C13-C14-C15-S16 -63°; C14-C15-S16-O17 -27°; C15-S16-C19-N20 71°	0.00
2	C6-C7-N8-C9 174°; C12-C13-C14-C15 176°; C13-C14-C15-S16 171°; C14-C15-S16-O17 180°; C15-S16-C19-N20 -67°	4.34
3	C6-C7-N8-C9 -167°; C12-C13-C14-C15 179°; C13-C14-C15-S16 -177°; C14-C15-S16-O17 178°; C15-S16-C19-N20 57°	4.70
4	C6-C7-N8-C9 66°; C12-C13-C14-C15 177°; C13-C14-C15-S16 177°; C14-C15-S16-O17 -179°; C15-S16-C19-N20 -64°	5.05
5	C6-C7-N8-C9 65°; C12-C13-C14-C15 176°; C13-C14-C15-S16 -178°; C14-C15-S16-O17 41°; C15-S16-C19-N20 161°	6.95